Enthalpies of isomers, computed (isolated molecules, 298.15 K)

**C8H16N2 (±0.02 eV)**

isomer: relative enthalpy (eV)
C1CN[C@@H]2NCCC[C@H]2C1: 0.000
C1CC[C@H]2NCNC[C@@H]2C1: 0.045
N[C@H]1CC[C@H]2NCC[C@H]2C1: 0.084
C[C@H]1NC[C@H]2CCC[C@H]2N1: 0.127
C1C[C@@H]2CNCC[C@H]2CN1: 0.188
C1C[C@@H]2CCNC[C@H]2CN1: 0.219
CN1CC[C@H]2NCCC[C@H]21: 0.477
C1CNC[C@H]2NCC[C@H]2C1: 0.520
C1C[C@H]2CCN[C@H]2CCN1: 0.560
C1CNN[C@H]2CCC[C@H]2C1: 1.192
C1CNCC[C@H]2NC[C@H]2C1: 1.417
NN[C@H]1C[C@@H]2CCCC[C@@H]21: 1.630

**C11H10ClNO (±0.01 eV)**

CC(=O)/N=C/C=C/c1ccc(Cl)cc1: 0.000
CC(=O)/N=C\C=C\c1ccc(Cl)cc1: 0.075
CC(=O)/N=C/C=C\c1ccc(Cl)cc1: 0.129
CC(=O)/N=C\C=C/c1ccc(Cl)cc1: 0.222

**C7H9FO3 (±0.009 eV)**

COC(=O)CC(=O)/C=C/CF: 0.000
COC(=O)CC(=O)/C=C\CF: 0.031